## Bond dissociation enthalpies (calculated, gas phase, 298.15 K, some bonds left out, machine-learned potential, ±2 kJ/mol)

### CS(=O)(=O)c1cccc(S(C)(=O)=O)n1

{"bond": "C-S", "radicals_formed": "[CH3] + CS(=O)(=O)c1cccc([S](=O)=O)n1", "bond_dissociation_enthalpy_kj_per_mol": 309.3}
{"bond": "C-S", "radicals_formed": "C[S](=O)=O + CS(=O)(=O)c1ccc[c]n1", "bond_dissociation_enthalpy_kj_per_mol": 322.1}
{"bond": "C-H", "radicals_formed": "[CH2]S(=O)(=O)c1cccc(S(C)(=O)=O)n1 + [H]", "bond_dissociation_enthalpy_kj_per_mol": 438.5}
{"bond": "C-H", "radicals_formed": "CS(=O)(=O)c1[c]ccc(S(C)(=O)=O)n1 + [H]", "bond_dissociation_enthalpy_kj_per_mol": 487.5}
{"bond": "C-H", "radicals_formed": "CS(=O)(=O)c1c[c]cc(S(C)(=O)=O)n1 + [H]", "bond_dissociation_enthalpy_kj_per_mol": 473.0}

### CSc1cccc(C#N)n1

{"bond": "C-S", "radicals_formed": "[CH3] + N#Cc1cccc([S])n1", "bond_dissociation_enthalpy_kj_per_mol": 318.2}
{"bond": "C-S", "radicals_formed": "C[S] + N#Cc1ccc[c]n1", "bond_dissociation_enthalpy_kj_per_mol": 359.0}
{"bond": "C-C", "radicals_formed": "CSc1ccc[c]n1 + [C]#N", "bond_dissociation_enthalpy_kj_per_mol": 530.3}
{"bond": "C-H", "radicals_formed": "[CH2]Sc1cccc(C#N)n1 + [H]", "bond_dissociation_enthalpy_kj_per_mol": 398.6}
{"bond": "C-H", "radicals_formed": "CSc1[c]ccc(C#N)n1 + [H]", "bond_dissociation_enthalpy_kj_per_mol": 477.5}
{"bond": "C-H", "radicals_formed": "CSc1c[c]cc(C#N)n1 + [H]", "bond_dissociation_enthalpy_kj_per_mol": 472.5}
{"bond": "C-H", "radicals_formed": "CSc1cc[c]c(C#N)n1 + [H]", "bond_dissociation_enthalpy_kj_per_mol": 483.0}

### CSc1cccc(C(=O)O)n1

{"bond": "C-S", "radicals_formed": "[CH3] + O=C(O)c1cccc([S])n1", "bond_dissociation_enthalpy_kj_per_mol": 310.6}
{"bond": "C-S", "radicals_formed": "C[S] + O=C(O)c1ccc[c]n1", "bond_dissociation_enthalpy_kj_per_mol": 358.9}
{"bond": "C-C", "radicals_formed": "CSc1ccc[c]n1 + O=[C]O", "bond_dissociation_enthalpy_kj_per_mol": 429.0}
{"bond": "C-O", "radicals_formed": "CSc1cccc([C]=O)n1 + [OH]", "bond_dissociation_enthalpy_kj_per_mol": 469.3}
{"bond": "C-H", "radicals_formed": "[CH2]Sc1cccc(C(=O)O)n1 + [H]", "bond_dissociation_enthalpy_kj_per_mol": 399.3}
{"bond": "C-H", "radicals_formed": "CSc1[c]ccc(C(=O)O)n1 + [H]", "bond_dissociation_enthalpy_kj_per_mol": 478.8}
{"bond": "C-H", "radicals_formed": "CSc1c[c]cc(C(=O)O)n1 + [H]", "bond_dissociation_enthalpy_kj_per_mol": 471.9}
{"bond": "C-H", "radicals_formed": "CSc1cc[c]c(C(=O)O)n1 + [H]", "bond_dissociation_enthalpy_kj_per_mol": 487.8}
{"bond": "O-H", "radicals_formed": "CSc1cccc(C([O])=O)n1 + [H]", "bond_dissociation_enthalpy_kj_per_mol": 467.7}

### CSc1cccc(C(C)(C)C)n1

{"bond": "C-S", "radicals_formed": "[CH3] + CC(C)(C)c1cccc([S])n1", "bond_dissociation_enthalpy_kj_per_mol": 308.7}
{"bond": "C-S", "radicals_formed": "C[S] + CC(C)(C)c1ccc[c]n1", "bond_dissociation_enthalpy_kj_per_mol": 351.6}
{"bond": "C-C", "radicals_formed": "CSc1ccc[c]n1 + C[C](C)C", "bond_dissociation_enthalpy_kj_per_mol": 404.6}
{"bond": "C-H", "radicals_formed": "[CH2]Sc1cccc(C(C)(C)C)n1 + [H]", "bond_dissociation_enthalpy_kj_per_mol": 395.4}
{"bond": "C-H", "radicals_formed": "CSc1[c]ccc(C(C)(C)C)n1 + [H]", "bond_dissociation_enthalpy_kj_per_mol": 476.4}
{"bond": "C-H", "radicals_formed": "CSc1c[c]cc(C(C)(C)C)n1 + [H]", "bond_dissociation_enthalpy_kj_per_mol": 467.6}
{"bond": "C-H", "radicals_formed": "CSc1cc[c]c(C(C)(C)C)n1 + [H]", "bond_dissociation_enthalpy_kj_per_mol": 471.4}
{"bond": "C-H", "radicals_formed": "[CH2]C(C)(C)c1cccc(SC)n1 + [H]", "bond_dissociation_enthalpy_kj_per_mol": 428.2}